Molecules relaxed and distorted: calculated positions (Å); atoms in the order of the SMILES, hydrogens last

# C=Cc1ccnc(B(O)O)n1

Relaxed:
18
positions
C 2.443 1.603 -0.744
C 1.883 0.575 -1.386
C 0.692 -0.138 -0.909
C 0.195 -1.235 -1.607
C -0.928 -1.865 -1.094
N -1.536 -1.458 0.019
C -0.998 -0.390 0.629
B -1.649 0.187 1.955
O -1.073 1.276 2.526
O -2.744 -0.394 2.491
N 0.086 0.281 0.211
H 2.029 1.964 0.186
H 3.321 2.090 -1.138
H 2.307 0.217 -2.316
H 0.670 -1.581 -2.513
H -1.358 -2.726 -1.591
H -0.311 1.534 1.995
H -3.030 0.060 3.287

1.309 eV higher:
18
positions
C 2.420 1.665 -0.738
C 1.931 0.567 -1.310
C 0.674 -0.199 -0.925
C 0.245 -1.260 -1.624
C -0.985 -1.818 -1.120
N -1.494 -1.490 -0.042
C -1.027 -0.376 0.598
B -1.637 0.248 1.908
O -1.020 1.311 2.499
O -2.756 -0.371 2.500
N 0.108 0.258 0.179
H 1.934 1.956 0.207
H 3.268 2.102 -1.155
H 2.294 0.317 -2.316
H 0.646 -1.593 -2.527
H -1.349 -2.816 -1.596
H -0.323 1.445 2.007
H -3.097 0.062 3.310

# CC(=O)COC(=O)OCS

0.553 eV higher:
18
positions
C -2.333 0.698 -0.200
C -1.397 1.776 -0.365
O -1.755 3.008 -0.016
C -0.043 1.698 -0.932
O 0.304 0.336 -1.196
C 0.691 -0.350 -0.123
O 0.725 0.067 1.006
O 1.015 -1.581 -0.513
C 1.486 -2.424 0.545
S 3.169 -2.080 1.065
H -3.321 1.036 0.092
H -2.378 0.144 -1.138
H -1.936 0.025 0.561
H 0.687 2.159 -0.273
H -0.024 2.189 -1.901
H 1.480 -3.424 0.126
H 0.811 -2.355 1.392
H 2.854 -1.035 1.837

Relaxed:
18
positions
C -2.333 0.698 -0.200
C -1.429 1.888 -0.333
O -1.755 3.008 -0.016
C -0.043 1.698 -0.932
O 0.304 0.336 -1.196
C 0.691 -0.350 -0.123
O 0.725 0.067 1.006
O 1.015 -1.581 -0.513
C 1.486 -2.424 0.545
S 3.169 -2.080 1.065
H -3.321 1.036 0.092
H -2.378 0.144 -1.138
H -1.936 0.025 0.561
H 0.687 2.159 -0.273
H -0.024 2.189 -1.901
H 1.480 -3.424 0.126
H 0.811 -2.355 1.392
H 2.854 -1.035 1.837